Calculated positions (Å), displacements from the relaxed shape (Å), forces (eV/Å, ±0.009) and work on the way back, half of force times distance (eV), a distorted molecule. Atoms in the order of the SMILES, hydrogens last

C=C(C)C[C@H](OC(C)=O)[C@@H]1CO1

C1: at (-0.003, 0.530, 3.101); moved by (0.028, -0.019, 0.086); force (-1.120, 1.105, -7.663); work (0.356)
C2: at (0.595, 0.688, 1.803); moved by (0.062, -0.005, -0.012); force (-4.664, -0.711, 4.512); work (0.170)
C3: at (2.010, 0.681, 1.676); moved by (-0.013, -0.007, 0.047); force (2.192, 0.403, -1.156); work (0.043)
C4: at (-0.309, 0.821, 0.596); moved by (-0.013, -0.068, 0.020); force (2.088, 2.383, -2.186); work (0.116)
C5: at (-0.255, -0.340, -0.432); moved by (-0.025, -0.041, -0.051); force (2.623, 0.454, 0.979); work (0.067)
O6: at (-0.858, 0.069, -1.665); moved by (0.066, 0.036, -0.066); force (-5.547, -4.761, 4.822); work (0.428)
C7: at (-0.229, 0.664, -2.535); moved by (-0.027, -0.035, -0.015); force (-2.327, 1.906, -4.076); work (-0.029)
C8: at (-1.049, 0.932, -3.786); moved by (-0.033, -0.029, -0.035); force (-0.196, 4.427, 1.805); work (0.093)
O9: at (0.830, 1.046, -2.327); moved by (-0.114, 0.015, 0.029); force (7.205, 2.636, 0.035); work (0.390)
C10: at (-0.885, -1.574, 0.186); moved by (0.029, -0.065, 0.017); force (-2.645, 2.319, -1.046); work (0.123)
C11: at (-0.163, -2.601, 0.882); moved by (-0.009, -0.089, -0.024); force (2.036, 0.817, 1.710); work (0.066)
O12: at (-0.602, -2.783, -0.416); moved by (-0.028, -0.030, 0.023); force (0.256, -1.619, -1.618); work (-0.002)
H13: at (-1.083, 0.601, 3.131); moved by (0.023, 0.035, -0.006); force (0.106, -0.187, 0.367); work (0.003)
H14: at (0.562, 0.440, 3.905); moved by (-0.007, 0.022, -0.001); force (2.337, -0.381, 3.590); work (0.014)
H15: at (2.291, -0.063, 0.947); moved by (-0.052, 0.067, -0.035); force (0.505, -0.695, 0.048); work (0.037)
H16: at (2.585, 0.624, 2.592); moved by (0.048, 0.033, 0.010); force (-0.204, -0.475, 0.209); work (0.012)
H17: at (2.381, 1.570, 1.187); moved by (0.031, -0.041, 0.042); force (-0.095, 0.645, -0.200); work (0.019)
H18: at (0.025, 1.836, 0.032); moved by (-0.038, 0.072, 0.000); force (-0.441, -2.318, 0.941); work (0.075)
H19: at (-1.328, 1.030, 0.777); moved by (0.012, -0.032, -0.065); force (-1.145, -0.053, 0.940); work (0.037)
H20: at (0.834, -0.545, -0.657); moved by (0.034, -0.002, -0.024); force (-1.139, 0.014, 0.159); work (0.021)
H21: at (-1.981, 1.650, -3.490); moved by (-0.102, 0.080, 0.002); force (2.222, -1.813, -0.719); work (0.187)
H22: at (-0.399, 1.461, -4.510); moved by (0.005, -0.011, -0.025); force (-0.600, -0.549, 0.306); work (0.002)
H23: at (-1.389, 0.022, -4.065); moved by (-0.004, 0.002, 0.089); force (-1.356, -2.616, -1.523); work (0.068)
H24: at (-1.985, -1.436, 0.387); moved by (-0.014, -0.044, 0.003); force (1.117, -0.109, 0.028); work (0.005)
H25: at (0.934, -2.408, 1.067); moved by (0.021, -0.033, 0.035); force (-1.182, -0.550, -0.405); work (0.010)
H26: at (-0.683, -3.138, 1.655); moved by (-0.032, -0.030, -0.004); force (-0.023, -0.274, 0.142); work (-0.004)

Sum of the work: 2.307 eV. Energy above the relaxed shape: 2.281 eV